# Calculated electron affinities of radicals (isolated molecules, 298.15 K, ±2 kJ/mol)

radical: anion; electron affinity (kJ/mol)
C=CS(=O)(=O)[CH]CC1CO1: C=CS(=O)(=O)[CH-]CC1CO1; 231.3
[NH]c1cccc(C(=O)CCc2ccccc2)c1: [NH-]c1cccc(C(=O)CCc2ccccc2)c1; 191.8
Nc1cccc(C(=O)[CH]Cc2ccccc2)c1: Nc1cccc(C(=O)[CH-]Cc2ccccc2)c1; 206.9
[CH2]C(=O)c1c[nH]c(C=O)n1: [CH2-]C(=O)c1c[nH]c(C=O)n1; 205.0
CC(=O)C1=C[N]C(C=O)=N1: CC(=O)c1c[n-]c(C=O)n1; 369.4
[O]Cc1ccc2ccc(C=O)cc2n1: O=Cc1ccc2ccc(C[O-])nc2c1; 244.6
COC(=O)[CH]Oc1cccc(NC(C)=O)c1: COC(=O)[CH-]Oc1cccc(NC(C)=O)c1; 192.9
COC(=O)COc1cccc([N]C(C)=O)c1: COC(=O)COc1cccc([N-]C(C)=O)c1; 271.3
[CH2]C(=O)Nc1cccc(OCC(=O)OC)c1: [CH2-]C(=O)Nc1cccc(OCC(=O)OC)c1; 209.5
CC([O])=CCC#N: CC([O-])=CCC#N; 226.8
CC(O)=C[CH]C#N: CC(O)=C[CH-]C#N; 139.0
COC[N]S(=O)(=O)CNC(C)=O: COC[N-]S(=O)(=O)CNC(C)=O; 345.7
COCNS(=O)(=O)[CH]NC(C)=O: COCNS(=O)(=O)[CH-]NC(C)=O; 210.6
COCNS(=O)(=O)C[N]C(C)=O: COCNS(=O)(=O)C[N-]C(C)=O; 343.1
[CH2]C(=O)NCS(=O)(=O)NCOC: [CH2-]C(=O)NCS(=O)(=O)NCOC; 232.2
CN(C)[C]1CC(C=O)CCC1=O: CN(C)[C-]1CC(C=O)CCC1=O; 148.5
CN(C)C1C[C](C=O)CCC1=O: CN(C)C1C[C-](C=O)CCC1=O; 187.2
CN(C)C1CC(C=O)C[CH]C1=O: CN(C)C1CC(C=O)C[CH-]C1=O; 194.8